**Reaction enthalpies from bond strengths (calculated, isolated molecules, 298.15 K, bond dissociation enthalpies in kJ/mol, ±2 kJ/mol)**

CC(=O)CC(C#N)Cc1ccc(C)cc1 + hydrogen peroxide (OO) -> Cc1ccc(O)cc1 + CC(=O)CC(C#N)CO
Broken: C-C in CC(=O)CC(C#N)Cc1ccc(C)cc1 442.4, O-O in hydrogen peroxide (OO) 209.5
Formed: C-O in Cc1ccc(O)cc1 465.2, C-O in CC(=O)CC(C#N)CO 402.1
ΔH = 651.9 - 867.3 = -215.4 kJ/mol

COc1ccc(CC(=O)CC(O)C#N)cc1 + water (O) -> COc1ccc(CC(=O)CO)cc1 + N#CCO
Broken: C-C in COc1ccc(CC(=O)CC(O)C#N)cc1 312.0, O-H in water (O) 496.4
Formed: C-O in COc1ccc(CC(=O)CO)cc1 377.4, C-H in N#CCO 362.6
ΔH = 808.4 - 740.0 = 68.4 kJ/mol

C#CCCC(C)C#N + hydrogen chloride (Cl) -> C#CCCC(C#N)CCl + hydrogen ([H][H])
Broken: C-H in C#CCCC(C)C#N 430.9, Cl-H in hydrogen chloride (Cl) 431.1
Formed: C-Cl in C#CCCC(C#N)CCl 352.3, H-H in hydrogen ([H][H]) 435.4
ΔH = 862.0 - 787.7 = 74.3 kJ/mol

C#CC(O)C(C)O + hydrogen bromide (Br) -> C#CC(Br)C(C)O + water (O)
Broken: C-O in C#CC(O)C(C)O 354.8, Br-H in hydrogen bromide (Br) 364.7
Formed: C-Br in C#CC(Br)C(C)O 247.7, O-H in water (O) 496.4
ΔH = 719.5 - 744.1 = -24.6 kJ/mol

NCC1OC1Cc1ccccc1 + chloromethane (CCl) -> methane (C) + NCC1OC1Cc1ccc(Cl)cc1
Broken: H-C in NCC1OC1Cc1ccccc1 472.4, C-Cl in chloromethane (CCl) 349.7
Formed: H-C in methane (C) 438.0, C-Cl in NCC1OC1Cc1ccc(Cl)cc1 407.7
ΔH = 822.1 - 845.7 = -23.6 kJ/mol